Computed vibrations (isolated molecules, harmonic)

CC(=O)Oc1nccc(O)n1, C6H6N2O3

Vibrational wavenumbers, cm⁻¹: 23, 59, 94, 98, 214, 258, 325, 371, 456, 521, 544, 559, 568, 606, 652, 732, 778, 828, 849, 927, 1006, 1007, 1014, 1057, 1071, 1108, 1200, 1240, 1271, 1334, 1387, 1409, 1442, 1481, 1487, 1507, 1632, 1662, 1833, 3069, 3145, 3185, 3196, 3241, 3780
Zero-point energy: 324 kJ/mol
Entropy at 298.15 K (vibrations below 60 cm^-1 counted as 60): 412.4 J/(mol K)
Rotational constants (GHz): 2.513, 0.722, 0.631

CC(=O)Oc1ncccn1, C6H6N2O2

Vibrational wavenumbers, cm⁻¹: 24, 65, 95, 102, 238, 337, 417, 473, 510, 568, 597, 645, 693, 795, 816, 884, 948, 1004, 1010, 1013, 1036, 1071, 1100, 1117, 1216, 1240, 1308, 1319, 1410, 1454, 1473, 1481, 1487, 1620, 1623, 1832, 3069, 3146, 3185, 3187, 3190, 3229
Zero-point energy: 311 kJ/mol
Entropy at 298.15 K (vibrations below 60 cm^-1 counted as 60): 393.3 J/(mol K)
Rotational constants (GHz): 3.777, 0.870, 0.821

CC(=O)c1ccnc(-c2ccc([N+](=O)[O-])cc2)n1, C12H9N3O3

Vibrational wavenumbers, cm⁻¹: 24, 39, 54, 62, 77, 140, 146, 155, 177, 245, 267, 283, 357, 409, 416, 420, 449, 485, 519, 532, 547, 605, 638, 668, 688, 708, 733, 766, 818, 838, 859, 873, 874, 897, 971, 999, 1009, 1010, 1016, 1034, 1046, 1094, 1102, 1119, 1134, 1156, 1191, 1219, 1301, 1320, 1336, 1350, 1385, 1402, 1411, 1440, 1465, 1474, 1480, 1536, 1586, 1606, 1615, 1650, 1656, 1765, 3056, 3128, 3174, 3185, 3221, 3225, 3235, 3239, 3240
Zero-point energy: 516 kJ/mol
Entropy at 298.15 K (vibrations below 60 cm^-1 counted as 60): 521.7 J/(mol K)
Rotational constants (GHz): 1.160, 0.182, 0.157

CC(=O)c1ccnc(-c2ccccc2)n1, C12H10N2O

Vibrational wavenumbers, cm⁻¹: 30, 43, 95, 100, 139, 150, 216, 222, 307, 361, 410, 413, 416, 441, 531, 536, 603, 626, 655, 677, 706, 722, 769, 829, 845, 867, 875, 957, 971, 1002, 1007, 1012, 1014, 1018, 1046, 1048, 1092, 1100, 1104, 1156, 1173, 1195, 1216, 1301, 1324, 1346, 1352, 1402, 1417, 1463, 1468, 1473, 1493, 1535, 1608, 1610, 1636, 1652, 1762, 3057, 3129, 3172, 3179, 3183, 3194, 3205, 3217, 3221, 3234
Zero-point energy: 510 kJ/mol
Entropy at 298.15 K (vibrations below 60 cm^-1 counted as 60): 464.1 J/(mol K)
Rotational constants (GHz): 1.380, 0.352, 0.281

CC(=O)c1ccnc(Br)n1, C6H5BrN2O

Vibrational wavenumbers, cm⁻¹: 44, 132, 138, 142, 156, 281, 323, 359, 421, 477, 503, 601, 657, 699, 787, 826, 877, 973, 1001, 1015, 1046, 1095, 1141, 1196, 1218, 1320, 1362, 1405, 1456, 1467, 1473, 1589, 1609, 1766, 3058, 3129, 3175, 3192, 3236
Zero-point energy: 271 kJ/mol
Entropy at 298.15 K (vibrations below 60 cm^-1 counted as 60): 405.6 J/(mol K)
Rotational constants (GHz): 1.987, 0.524, 0.416